Proton affinities (computed, isolated molecules, 298.15 K, from a machine-learned potential, ±2 kJ/mol)

CP(C)c1cc(F)c(S(=O)(=O)Nc2ccns2)cc1Br

ion formed: atom | proton affinity (kJ/mol)
C[PH+](C)c1cc(F)c(S(=O)(=O)Nc2ccns2)cc1Br: P | 920
CP(C)c1cc(F)c(S(=O)(=O)Nc2cc[nH+]s2)cc1Br: N | 920
CP(C)c1cc(F)c(S(=O)(=[OH+])Nc2ccns2)cc1Br: O | 796

CC(=O)CC(C)CCN

CC(=O)CC(C)CC[NH3+]: N | 981